# Electron affinities of radicals, calculated (isolated molecules, 298.15 K, from a machine-learned potential, ±2 kJ/mol)

radical: anion, electron affinity (kJ/mol)
[NH]c1cc2ccc(Cl)cc2o1: [NH-]c1cc2ccc(Cl)cc2o1, 199.0
[NH]c1cc2ccc(F)cc2o1: [NH-]c1cc2ccc(F)cc2o1, 185.2
[NH]c1cc2ccc(S)cc2o1: [NH-]c1cc2ccc(S)cc2o1, 197.4
Nc1cc2ccc([S])cc2o1: Nc1cc2ccc([S-])cc2o1, 205.6
[NH]c1ccc2cc(Br)oc2c1: [NH-]c1ccc2cc(Br)oc2c1, 180.2
[NH]c1ccc2cc(C(=O)O)oc2c1: [NH-]c1ccc2cc(C(=O)O)oc2c1, 224.5
Nc1ccc2cc(C([O])=O)oc2c1: Nc1ccc2cc(C(=O)[O-])oc2c1, 361.6
[NH]c1ccc2cc(C3CC3)oc2c1: [NH-]c1ccc2cc(C3CC3)oc2c1, 150.8
[NH]c1ccc2cc(F)oc2c1: [NH-]c1ccc2cc(F)oc2c1, 167.4
[NH]c1ccc2cc(N)oc2c1: [NH-]c1ccc2cc(N)oc2c1, 134.4
[NH]c1cc2ccc(N)cc2o1: [NH-]c1cc2ccc(N)cc2o1, 150.8